Calculated reaction enthalpies from bond strengths (isolated molecules, 298.15 K, bond dissociation enthalpies in kJ/mol, ±2 kJ/mol):

FC(F)(F)CCCCS + Br (hydrogen bromide) -> SCBr + CCCC(F)(F)F: ΔH 26.0 kJ/mol
  broken: C-C in FC(F)(F)CCCCS 348.1, Br-H in Br (hydrogen bromide) 364.7
  formed: C-Br in SCBr 260.7, C-H in CCCC(F)(F)F 426.1